**Calculated bond dissociation enthalpies of CCc1cocc1C (isolated molecules, 298.15 K, ±1.9 kJ/mol)**

bond  radicals formed                         bond dissociation enthalpy (kJ/mol)
C-C   methyl radical ([CH3]) + [CH2]c1cocc1C  325.0
C-H   C[CH]c1cocc1C + hydrogen atom ([H])     366.5
C-H   [CH2]c1cocc1CC + hydrogen atom ([H])    377.4
C-H   [CH2]Cc1cocc1C + hydrogen atom ([H])    424.0
C-C   ethyl radical ([CH2]C) + Cc1[c]coc1     456.1
C-C   CCc1[c]coc1 + methyl radical ([CH3])    460.9
C-H   CCc1[c]occ1C + hydrogen atom ([H])      499.5
C-H   CCc1co[c]c1C + hydrogen atom ([H])      499.7